# Bond lengths and angles of Cc1ccc([C@@H]2C(=O)OC[C@H]2S)cc1 (calculated, isolated molecules, atoms numbered as in the SMILES, hydrogens last)

bond: length (Å)
C1-C2: 1.502
C2:C3: 1.396
C3:C4: 1.388
C4:C5: 1.395
C5-C6: 1.497
C6-C7: 1.525
C7=O8: 1.193
C7-O9: 1.360
O9-C10: 1.435
C10-C11: 1.522
C11-S12: 1.804
C5:C13: 1.392
C13:C14: 1.391
C14:C2: 1.393
C11-C6: 1.528

angle: value (degrees)
C1-C2-C3: 120.9
C1-C2-C14: 121.0
C3-C2-C14: 118.1
C2-C3-C4: 121.1
C3-C4-C5: 120.5
C4-C5-C6: 121.2
C4-C5-C13: 118.6
C6-C5-C13: 120.1
C5-C6-C7: 115.7
C5-C6-C11: 115.2
C7-C6-C11: 101.4
C6-C7-O8: 128.7
C6-C7-O9: 109.0
O8-C7-O9: 122.3